**Conformers, calculated (gas phase, atoms numbered as in the SMILES, hydrogens last, ±0.4 kJ/mol)**

CSc1c[nH]c(CO)n1

conformer,shape,relative energy (kJ/mol)
1,C1-S2-C3-C4 129°; N5-C6-C7-O8 35°; C6-C7-O8-H17 71°,0.00
2,C1-S2-C3-C4 -129°; N5-C6-C7-O8 34°; C6-C7-O8-H17 72°,0.36
3,C1-S2-C3-C4 131°; N5-C6-C7-O8 9°; C6-C7-O8-H17 -174°,0.75
4,C1-S2-C3-C4 0°; N5-C6-C7-O8 33°; C6-C7-O8-H17 71°,3.98
5,C1-S2-C3-C4 179°; N5-C6-C7-O8 60°; C6-C7-O8-H17 62°,4.18

CSc1c[nH]c(Cl)n1

conformer,shape,relative energy (kJ/mol)
1,C1-S2-C3-C4 135°,0.00
2,C1-S2-C3-C4 -178°,2.74

CSc1c[nH]c(N(C)C)n1

conformer,shape,relative energy (kJ/mol)
1,C1-S2-C3-C4 -128°; N5-C6-N7-C8 -29°,0.00
2,C1-S2-C3-C4 127°; N5-C6-N7-C8 25°,0.06
3,C1-S2-C3-C4 -124°; N5-C6-N7-C8 172°,0.41